Enthalpies of homolysis, calculated (gas phase, 298.15 K, ±2 kJ/mol):

**C1CC1C1COC(C2CC2)C1**

bond	radicals formed	enthalpy of homolysis (kJ/mol)
C-H	[CH]1CC1C1CC(C2CC2)CO1 + [H] (hydrogen atom)	456
C-H	[CH]1CC1C1COC(C2CC2)C1 + [H] (hydrogen atom)	455
C-H	C1C[C]1C1CC(C2CC2)CO1 + [H] (hydrogen atom)	448
C-H	C1C[C]1C1COC(C2CC2)C1 + [H] (hydrogen atom)	446
C-H	[CH]1C(C2CC2)COC1C1CC1 + [H] (hydrogen atom)	417
C-C	[CH]1CC1 + [CH]1COC(C2CC2)C1	405
C-H	C1OC(C2CC2)C[C]1C1CC1 + [H] (hydrogen atom)	398
C-C	[CH]1CC(C2CC2)CO1 + [CH]1CC1	396
C-H	[CH]1OC(C2CC2)CC1C1CC1 + [H] (hydrogen atom)	391
C-H	C1CC1[C]1CC(C2CC2)CO1 + [H] (hydrogen atom)	383

**C=CC1CC(C(C)=O)CO1**

bond	radicals formed	enthalpy of homolysis (kJ/mol)
C-H	[CH]=CC1CC(C(C)=O)CO1 + [H] (hydrogen atom)	467
C-H	C=[C]C1CC(C(C)=O)CO1 + [H] (hydrogen atom)	455
C-H	C=CC1[CH]C(C(C)=O)CO1 + [H] (hydrogen atom)	410
C-C	[CH]=C (vinyl radical) + CC(=O)C1C[CH]OC1	402
C-H	[CH2]C(=O)C1COC(C=C)C1 + [H] (hydrogen atom)	401
C-H	C=CC1CC(C(C)=O)[CH]O1 + [H] (hydrogen atom)	391
C-H	C=CC1C[C](C(C)=O)CO1 + [H] (hydrogen atom)	370
C-C	C=CC1CC([C]=O)CO1 + [CH3] (methyl radical)	353
C-C	C=CC1C[CH]CO1 + C[C]=O (acetyl radical)	338
C-H	C=C[C]1CC(C(C)=O)CO1 + [H] (hydrogen atom)	328

**C=CC1CC(C(F)(F)F)CO1**

bond	radicals formed	enthalpy of homolysis (kJ/mol)
C-F	C=CC1CC([C](F)F)CO1 + [F] (fluorine atom)	535
C-H	[CH]=CC1CC(C(F)(F)F)CO1 + [H] (hydrogen atom)	469
C-H	C=[C]C1CC(C(F)(F)F)CO1 + [H] (hydrogen atom)	457
C-H	C=CC1[CH]C(C(F)(F)F)CO1 + [H] (hydrogen atom)	417
C-H	C=CC1C[C](C(F)(F)F)CO1 + [H] (hydrogen atom)	417
C-C	C=CC1C[CH]CO1 + F[C](F)F	414
C-C	[CH]=C (vinyl radical) + FC(F)(F)C1C[CH]OC1	406
C-H	C=CC1CC(C(F)(F)F)[CH]O1 + [H] (hydrogen atom)	395
C-H	C=C[C]1CC(C(F)(F)F)CO1 + [H] (hydrogen atom)	333

**C=CC1CC(C)CO1**

bond	radicals formed	enthalpy of homolysis (kJ/mol)
C-H	[CH]=CC1CC(C)CO1 + [H] (hydrogen atom)	466
C-H	C=[C]C1CC(C)CO1 + [H] (hydrogen atom)	455
C-H	[CH2]C1COC(C=C)C1 + [H] (hydrogen atom)	424
C-H	C=CC1[CH]C(C)CO1 + [H] (hydrogen atom)	415
C-H	C=CC1C[C](C)CO1 + [H] (hydrogen atom)	403
C-C	[CH]=C (vinyl radical) + CC1C[CH]OC1	401
C-H	C=CC1CC(C)[CH]O1 + [H] (hydrogen atom)	393
C-C	C=CC1C[CH]CO1 + [CH3] (methyl radical)	368
C-H	C=C[C]1CC(C)CO1 + [H] (hydrogen atom)	326